Geometry and vibrations, computed (isolated molecules, Å, at the energy minimum)

CN(C)c1ccc2nc(C(=O)O)[nH]c2c1, C10H11N3O2

Frequencies (harmonic, cm-1): 49, 64, 100, 115, 130, 160, 199, 242, 257, 271, 306, 370, 386, 432, 445, 485, 534, 546, 572, 639, 643, 645, 678, 732, 752, 762, 794, 816, 819, 858, 930, 960, 983, 1009, 1087, 1135, 1148, 1160, 1163, 1184, 1224, 1262, 1278, 1314, 1321, 1378, 1386, 1393, 1449, 1480, 1487, 1497, 1501, 1511, 1518, 1537, 1547, 1570, 1619, 1684, 1829, 2981, 2996, 3083, 3095, 3137, 3147, 3206, 3229, 3233, 3660, 3667
Zero-point energy: 543.0 kJ/mol
Entropy at 298.15 K (vibrations below 60 cm^-1 counted as 60): 475.5 J/(mol K)
Rotational constants (GHz): 1.954, 0.284, 0.249

26
CN(C)c1ccc2nc(C(=O)O)[nH]c2c1 C10H11N3O2
C 0.64 -1.58 0.42
H -2.51 -0.71 3.51
C -2.10 -0.28 2.60
N 0.26 2.03 -1.44
C 1.48 2.82 -3.45
O 0.95 3.90 -3.49
C 0.23 0.89 -0.67
N -0.97 -1.09 2.17
C -0.31 -0.70 1.02
H 0.80 -2.56 0.84
H -2.89 -0.23 1.84
C 1.37 -1.23 -0.70
H -1.24 1.25 0.86
C 1.17 1.81 -2.42
H 2.66 1.52 -4.08
H -1.66 -2.64 3.37
H -1.77 0.73 2.83
H -1.54 -3.08 1.66
N 1.75 0.63 -2.36
C -1.07 -2.51 2.46
H 2.08 -1.92 -1.13
H -0.08 -2.93 2.66
H -0.27 2.88 -1.34
C -0.53 0.56 0.45
O 2.40 2.42 -4.34
C 1.17 0.03 -1.26

CN(C)c1ccc2nc(C(N)=O)[nH]c2c1, C10H12N4O

Frequencies (harmonic, cm-1): 44, 61, 85, 117, 132, 164, 205, 242, 244, 268, 285, 306, 368, 388, 426, 445, 480, 541, 548, 554, 594, 636, 645, 666, 684, 748, 763, 794, 815, 821, 853, 930, 958, 982, 1009, 1085, 1103, 1133, 1147, 1158, 1164, 1188, 1256, 1270, 1294, 1321, 1359, 1381, 1392, 1448, 1480, 1485, 1493, 1497, 1508, 1517, 1535, 1546, 1570, 1618, 1621, 1683, 1758, 2977, 2991, 3085, 3096, 3135, 3144, 3203, 3228, 3231, 3596, 3658, 3745
Zero-point energy: 573.6 kJ/mol
Entropy at 298.15 K (vibrations below 60 cm^-1 counted as 60): 484.5 J/(mol K)
Rotational constants (GHz): 1.930, 0.286, 0.250

27
CN(C)c1ccc2nc(C(N)=O)[nH]c2c1 C10H12N4O
H 1.94 3.40 -1.48
C -0.34 -2.75 1.14
C 0.84 -1.24 0.22
C -1.29 3.26 -0.68
H -1.31 4.31 -0.94
H 0.95 -4.85 1.34
C 1.83 -0.48 -0.40
H 0.81 2.85 -2.73
H -2.09 -1.63 1.43
N -1.14 -1.65 1.08
C 0.89 3.38 -1.77
H 2.31 1.42 -1.20
H -1.69 3.16 0.33
H -0.22 -5.89 2.12
H 2.79 -0.90 -0.63
C 0.28 1.43 -0.44
O -1.99 -4.06 2.20
C -0.72 0.67 0.17
C 1.54 0.83 -0.72
H -1.69 1.07 0.39
N 0.85 -2.56 0.64
N 0.03 -5.01 1.72
C -0.85 -4.00 1.74
C -0.41 -0.65 0.49
H 0.57 4.40 -1.91
H -1.96 2.72 -1.36
N 0.07 2.78 -0.74

CN(C)c1ccc2nc(CO)[nH]c2c1, C10H13N3O

Frequencies (harmonic, cm-1): 44, 53, 89, 140, 146, 180, 222, 260, 281, 309, 333, 374, 391, 409, 425, 444, 470, 496, 551, 602, 654, 668, 727, 750, 767, 826, 836, 874, 933, 964, 988, 1023, 1044, 1080, 1116, 1122, 1148, 1152, 1178, 1208, 1239, 1258, 1263, 1287, 1313, 1327, 1373, 1380, 1430, 1447, 1477, 1493, 1497, 1502, 1506, 1513, 1519, 1525, 1543, 1596, 1630, 1680, 2953, 2973, 3007, 3034, 3085, 3094, 3132, 3161, 3199, 3214, 3219, 3674, 3718
Zero-point energy: 589.4 kJ/mol
Entropy at 298.15 K (vibrations below 60 cm^-1 counted as 60): 468.0 J/(mol K)
Rotational constants (GHz): 2.281, 0.328, 0.292

27
CN(C)c1ccc2nc(CO)[nH]c2c1 C10H13N3O
H -1.53 3.81 -2.40
C 0.55 -0.63 0.41
H 1.61 1.04 -0.45
H 2.24 -3.96 2.00
C -1.81 -0.85 -0.03
C -0.65 -1.32 0.60
N -0.45 -2.43 1.41
C 0.81 2.72 -2.05
H 2.46 -1.14 1.25
C -0.49 0.99 -0.98
O 0.52 -4.35 3.04
H 1.52 1.98 -2.43
H 1.96 -2.95 3.42
H 0.70 3.50 -2.81
C -1.49 3.12 -1.57
C 0.66 0.53 -0.35
H -1.28 3.69 -0.65
C -1.71 0.29 -0.80
H -2.47 2.67 -1.46
C 1.47 -3.43 2.57
H -2.59 0.64 -1.32
C 0.82 -2.40 1.71
N -0.48 2.11 -1.83
H -2.75 -1.37 0.08
N 1.48 -1.35 1.14
H -0.32 -4.09 2.64
H 1.23 3.18 -1.15